**Calculated geometry (gas phase, Å, at the energy minimum)**

36
C14H20O2
C -0.8221 0.0679 -0.3586
H -0.7820 -1.6865 0.8398
H 3.3724 -2.5750 -0.1477
H 1.0229 -1.4555 -2.8410
H -0.3379 1.0491 -0.4128
H 1.4143 0.0354 -2.0030
O 3.6681 -0.7469 -1.0498
C 1.2447 -0.9840 0.5763
C 5.0481 -0.9526 -1.2301
C -0.6033 -0.6517 -1.6748
C -3.8952 3.0258 2.3717
H -4.3553 3.7469 3.0312
C -1.9065 2.0444 1.3984
C -0.2443 -0.7355 0.7958
C -2.6984 1.1664 0.6612
H -5.7560 2.1660 1.7217
H -0.8304 2.0235 1.3275
H -1.1545 -1.5952 -1.6434
H 1.6517 -1.5722 1.4012
H 5.5175 0.0238 -1.3061
H -0.4160 -0.2243 1.7430
H 3.1143 -2.5375 -1.9020
H -4.6818 0.5236 0.2092
H -1.0244 -0.0554 -2.4843
C -4.0886 1.2164 0.7886
O -2.2307 0.2421 -0.2204
C 0.8816 -0.9130 -1.9041
C 2.9697 -1.9711 -0.9722
H 1.7837 -0.0336 0.5689
C 1.4956 -1.7006 -0.7486
H 5.2471 -1.5200 -2.1447
C -4.6788 2.1390 1.6355
H 1.0035 -2.6797 -0.7031
H -1.8930 3.6468 2.8133
C -2.5156 2.9687 2.2466
H 5.4799 -1.4954 -0.3834
SMILES: COC[C@H]1CC[C@H](Oc2ccccc2)CC1

33
C10H21OP
C -2.0874 1.5837 -1.3659
H 0.5952 1.6130 -0.9752
H -5.0618 1.0481 -2.5700
H 1.5802 -3.6277 1.2009
H 2.8213 -2.8261 0.2138
H -1.5387 1.5290 -2.3177
H -4.3034 2.6306 -2.2871
C 0.8515 0.9079 1.0402
O -3.3482 0.9668 -1.5045
C 1.1015 -0.5639 0.7050
H -3.6110 1.5149 -3.4847
H -0.0581 -2.3162 0.1764
C -1.3006 0.8846 -0.2787
H 3.6453 0.4557 2.2084
H -1.8933 0.9313 0.6417
H 4.4274 -1.1031 2.4348
H 1.7031 -0.6187 -0.2127
C 2.4555 -2.9815 1.2312
H -0.5131 -0.6298 -1.5723
H 1.7979 1.4352 1.1714
H 3.9995 -0.5661 0.7985
C 3.6833 -0.5693 1.8437
C -1.0526 -0.5806 -0.6192
H 3.2257 -3.4941 1.8072
C -4.1143 1.5765 -2.5145
C -0.2299 -1.2767 0.4605
H -0.7982 -1.2938 1.3964
C 0.0250 1.6001 -0.0398
H -2.0036 -1.0923 -0.7637
P 2.0518 -1.3907 2.0611
H -2.2169 2.6460 -1.1194
H -0.1533 2.6414 0.2381
H 0.3204 0.9657 1.9958
SMILES: COC[C@H]1CC[C@H](P(C)C)CC1

29
C9H18OS
H -0.7500 -2.1576 -3.7567
H 1.3492 2.1998 0.5045
H -0.6431 1.1688 4.7980
C 0.0742 0.6416 2.3458
C 0.1552 -1.7104 -4.1598
H -0.9797 1.3954 0.6694
C -0.7667 -0.6166 -1.2135
H -1.5863 0.0661 -1.4541
O -1.1197 0.2661 2.9954
H 1.9299 0.5468 0.3745
C 0.4907 -0.1190 -1.9159
H 0.1131 -1.7540 -5.2456
S 0.2958 0.0280 -3.7117
H 0.4051 1.6228 2.7120
H 1.8085 1.5856 -1.8667
H -1.4707 -1.0162 0.7919
C 1.0871 1.2053 0.1377
H -1.0500 -1.6010 -1.5876
C -0.5634 -0.6701 0.2981
C 0.8953 1.2485 -1.3754
H 0.2260 -1.3926 0.5355
C -0.9511 0.2005 4.3907
C -0.1599 0.6923 0.8519
H 1.3097 -0.8244 -1.7389
H 0.8691 -0.0831 2.5758
H 0.1101 1.9692 -1.6232
H -1.9071 -0.0806 4.8224
H 1.0278 -2.2643 -3.8182
H -0.1991 -0.5469 4.6635
SMILES: COC[C@H]1CC[C@H](SC)CC1

35
C14H19ClO
C -1.8865 2.0273 -0.0104
H -1.6327 3.3874 2.2158
H -2.7847 -0.0233 -1.5038
C -2.0902 3.8987 1.3627
H 0.8260 -0.9283 -1.8468
C 0.9372 0.7040 -0.4759
H 2.0174 0.8191 -0.5796
C 1.1140 -1.7460 1.4423
C 0.2163 1.7007 -1.3786
H -1.2869 -0.7655 0.3319
H 0.4653 -1.0209 1.9164
C -0.9789 -0.9022 -0.7081
C 2.6102 -3.6060 1.6395
H -3.1761 3.7780 1.4271
C 2.7864 -3.6251 0.2648
O -1.5933 3.3984 0.1450
Cl 3.4387 -4.7654 2.6255
H 1.6532 -2.6702 3.3115
C 0.5409 -0.7382 -0.8058
C 2.1143 -2.6893 -0.5153
H -1.4624 -0.1337 -2.6496
H -1.7398 2.1821 -2.1029
H -1.2554 -1.9222 -0.9806
C 1.2689 -1.7392 0.0539
H -1.8452 4.9558 1.4063
C -1.3050 1.5460 -1.3280
C 1.7771 -2.6702 2.2385
C -1.7039 0.0957 -1.6083
H -1.4784 1.4669 0.8402
H 0.4863 2.7210 -1.1088
H 0.7053 0.9090 0.5730
H 2.2523 -2.7022 -1.5887
H -2.9741 1.8752 -0.0084
H 0.5456 1.5414 -2.4095
H 3.4382 -4.3588 -0.1854
SMILES: COC[C@H]1CC[C@@H](c2ccc(Cl)cc2)CC1

35
C14H19ClO
C 1.7948 -2.7905 0.6836
H 3.8782 -4.6802 -0.9498
H 2.5276 -2.3238 1.3580
H -1.5738 0.2099 1.8219
H 0.3865 1.4421 0.9602
H 2.0422 -0.9774 -1.3587
C -2.3165 1.8132 -1.0698
H -0.1933 0.0468 -1.6779
H 2.2201 -0.1521 0.1816
C 1.4878 -0.5981 -0.5013
H 4.1767 -3.8571 0.5975
H -2.4176 0.8259 -1.5008
C -2.0904 4.3610 0.0147
C -3.0966 4.0713 -0.8939
Cl -4.2185 5.3094 -1.3528
C 0.4919 0.4700 -0.9371
H 0.6642 -0.8036 2.1392
H 2.9420 -5.1311 0.4926
C -1.2921 2.0724 -0.1560
C 3.4103 -4.3010 -0.0459
H 1.2861 -3.5844 1.2466
H 1.0093 1.2982 -1.4244
C -1.0170 -0.1662 0.9619
C -3.2180 2.8012 -1.4424
C 0.7970 -1.7531 0.2170
C -0.0182 -1.2324 1.3970
C -0.3188 0.9961 0.2502
H -0.5413 -2.0567 1.8866
H -2.0088 5.3534 0.4324
H -4.0082 2.5946 -2.1491
H 0.1158 -2.2419 -0.4885
H -1.7485 -0.6122 0.2813
C -1.1972 3.3572 0.3747
H -0.4112 3.5813 1.0845
O 2.4555 -3.3427 -0.4332
SMILES: COC[C@H]1CC[C@H](c2ccc(Cl)cc2)CC1

37
C14H21NO
C -1.8672 -0.0140 1.1440
H -5.3485 -0.6574 2.9029
H 2.1760 0.9342 0.7589
H 0.1450 1.5675 -0.0961
O 4.0439 0.1550 0.3972
C 2.4035 0.3483 -1.3242
H -5.0513 -1.2500 -0.6293
H -2.9253 -1.1239 -1.8551
H 1.6325 2.2668 -1.9641
C -4.1581 -0.9066 -0.1229
C 0.6116 -1.1680 -0.3501
C 2.9409 0.9264 -0.0275
H -0.7770 1.7525 -1.5708
C -0.0018 1.1488 -1.0954
H -3.0991 0.2149 2.8842
C 1.2935 1.2302 -1.8996
C -0.4890 -0.2973 -0.9632
H -0.6783 -0.6728 -1.9758
C 4.5785 0.6420 1.6037
H 0.7905 -0.8481 0.6801
H 1.0897 0.9026 -2.9227
H 5.4229 0.0112 1.8662
C -4.2262 -0.5371 1.2190
H 2.6829 -1.6917 -0.6889
H 0.2685 -2.2025 -0.2941
H 4.9218 1.6760 1.4957
C 1.9050 -1.0882 -1.1559
C -3.0625 -0.0861 1.8447
H 3.2424 0.3414 -2.0247
N -5.4458 -0.5510 1.9068
H -6.1108 -1.2121 1.5405
C -2.9540 -0.8301 -0.8131
H 3.8370 0.6045 2.4085
H -0.9837 0.3407 1.6596
C -1.7853 -0.3853 -0.1997
H 3.2535 1.9670 -0.1887
H 1.7244 -1.5077 -2.1501
SMILES: COC[C@H]1CC[C@@H](c2ccc(N)cc2)CC1